Enthalpies of isomers (computed, isolated molecules, 298.15 K)

C5H9BO5 (±0.5 kcal/mol):

isomer: relative enthalpy (kcal/mol)
COC(=O)[C@H](C=O)CB(O)O: 9.8
O=CC[C@H](CB(O)O)C(=O)O: 0.0

C5H12NO3P (±0.5 kcal/mol):

CP(C)[C@H](NCO)C(=O)O: 14.1
CP(C)COC(=O)OCN: 15.0
CP(C)CC(O)(O)C(N)=O: 0.0
CP(C)(=O)CCC[N+](=O)[O-]: 44.6
CON[C@H](C(=O)O)P(C)C: 53.0
CP(C)[C@](N)(O)CC(=O)O: 4.5
CO[C@H](NP(C)C)C(=O)O: 15.0

C13H18BrCl (±0.7 kcal/mol):

CC(C)(C)[C@H](Br)CCc1ccc(Cl)cc1: 0.0
CC(C)(C)CC[C@H](Br)c1ccc(Cl)cc1: 1.3

C11H17N3O5 (±0.3 kcal/mol):

COC(=O)[C@]1([C@H](O)[C@@H](N)c2ncno2)CCCOC1: 1.6
COC(=O)[C@]1([C@@H](O)[C@@H](N)c2ncno2)CCCOC1: 0.0
COC(=O)[C@]1([C@@H](O)[C@H](N)c2ncno2)CCCOC1: 0.0
COC(=O)[C@]1([C@H](O)[C@H](N)c2ncno2)CCCOC1: 1.9

C7H10N2O (±0.5 kcal/mol):

C#CC/C=N/C(=O)CCN: 42.1
N#CCC(=O)NCC1CC1: 6.5
CC(C)CC(=O)/N=C/C#N: 9.5
C=C(C)CC(=O)NCC#N: 0.0
C#CCCC(=O)/N=C/CN: 41.3

C7H14N2OS (±0.2 kcal/mol):

CO[C@]1(CN)CN[C@H]2SC[C@H]21: 0.9
CO[C@]1(CN)CN[C@@H]2SC[C@@H]21: 0.0
CO[C@]1(CN)CN[C@@H]2SC[C@H]21: 25.4
CO[C@]1(CN)CN[C@H]2SC[C@@H]21: 24.2

C13H16N6OS (±0.3 kcal/mol):

CC(=O)N/C=C/N(N)c1ccc(N(C)c2ccsn2)cn1: 1.5
CC(=O)N/C=C\N(N)c1ccc(N(C)c2ccsn2)cn1: 0.0

C6H4N2O2 (±0.5 kcal/mol):

CC(=O)c1nc(C#N)co1: 0.0
CC(=O)c1cc(C#N)on1: 24.9
C#Cc1c[nH]c(C(=O)O)n1: 3.1